**Computed binding of pairs of molecules (isolated molecules, best geometry found, against the relaxed molecules far apart, ±0.1 kcal/mol)**

pair	binding energy (kcal/mol)	closest contact
CSCCBr with fluoroform, FC(F)F	3.9	H···F 2.52 Å